Computed conformers (isolated molecules, atoms numbered as in the SMILES, hydrogens last, ±0.1 kcal/mol)

**C=C[C@@H]1CC[C@@H]2Sc3sncc3[C@H]2C1**

conformer  shape                                                                          relative energy (kcal/mol)
1          C1-C2-C3-C4 -8°; C2 on C3 axial; S7 on C6 equatorial; C12 on C13 equatorial    0.00
2          C1-C2-C3-C4 135°; C2 on C3 axial; S7 on C6 equatorial; C12 on C13 equatorial   0.20
3          C1-C2-C3-C4 -122°; C2 on C3 axial; S7 on C6 equatorial; C12 on C13 equatorial  0.25
4          C1-C2-C3-C4 -121°                                                              3.81
5          C1-C2-C3-C4 4°                                                                 4.47

**C=C[C@@H]1CC[C@H]2Sc3sncc3[C@@H]2C1**

conformer  shape                                                                               relative energy (kcal/mol)
1          C1-C2-C3-C4 -119°; C2 on C3 equatorial; S7 on C6 equatorial; C12 on C13 equatorial  0.00
2          C1-C2-C3-C4 122°; C2 on C3 equatorial; S7 on C6 equatorial; C12 on C13 equatorial   0.32
3          C1-C2-C3-C4 -13°                                                                    6.71